## Conformers of CS(=O)(=O)[C@@H]1NC[C@@H](NO)C[C@H]1C(=O)N[C@@H]1CCCNCC1, computed (isolated molecules, atoms numbered as in the SMILES, hydrogens last, ±0.4 kJ/mol)

| conformer | shape | energy above the lowest (kJ/mol) |
| --- | --- | --- |
| 1 | C1-S2-C5-N6 -67°; C7-C8-N9-O10 -55°; C8-N9-O10-H32 -126°; C11-C12-C13-O14 63°; C12-C13-N15-C16 -173°; S2 on C5 equatorial; N9 on C8 equatorial; C13 on C12 equatorial | 0.0 |
| 2 | C1-S2-C5-N6 -68°; C7-C8-N9-O10 180°; C8-N9-O10-H32 126°; C11-C12-C13-O14 64°; C12-C13-N15-C16 -176°; S2 on C5 equatorial; N9 on C8 equatorial; C13 on C12 equatorial | 8.4 |
| 3 | C1-S2-C5-N6 59°; C7-C8-N9-O10 -169°; C8-N9-O10-H32 -126°; C11-C12-C13-O14 64°; C12-C13-N15-C16 -176°; S2 on C5 equatorial; N9 on C8 equatorial; C13 on C12 equatorial | 12.7 |
| 4 | C1-S2-C5-N6 -36°; C7-C8-N9-O10 -54°; C8-N9-O10-H32 -125°; C11-C12-C13-O14 45°; C12-C13-N15-C16 -169°; S2 on C5 equatorial; N9 on C8 equatorial; C13 on C12 equatorial | 16.1 |
| 5 | C1-S2-C5-N6 -60°; C7-C8-N9-O10 -177°; C8-N9-O10-H32 123°; C11-C12-C13-O14 22°; C12-C13-N15-C16 -169°; hydrogen bond N15-H···O3 2.10 Å | 23.3 |